Computed reaction enthalpies from bond strengths (isolated molecules, 298.15 K, bond dissociation enthalpies in kcal/mol, ±0.5 kcal/mol)

CC=NCCC + F -> CC=NF + CCC; broken N-C in CC=NCCC 75.4, F-H in F 136.3; formed N-F in CC=NF 68.0, C-H in CCC 101.4; ΔH 211.7 - 169.4 = 42.3 kcal/mol

O=[N+]([O-])c1cccnc1CO + F -> O=[N+]([O-])c1cc(F)cnc1CO + [H][H]; broken C-H in O=[N+]([O-])c1cccnc1CO 114.9, F-H in F 136.3; formed C-F in O=[N+]([O-])c1cc(F)cnc1CO 125.1, H-H in [H][H] 104.1; ΔH 251.2 - 229.2 = 22.0 kcal/mol

O=C(O)c1ccnc(-c2ccccc2)c1 + N -> Nc1ccccc1 + O=C(O)c1ccncc1; broken C-C in O=C(O)c1ccnc(-c2ccccc2)c1 114.8, N-H in N 107.2; formed C-N in Nc1ccccc1 103.9, C-H in O=C(O)c1ccncc1 107.8; ΔH 222.0 - 211.7 = 10.3 kcal/mol

CCC(=O)C=CCF + C -> CF + CC=CC(=O)CC; broken F-C in CCC(=O)C=CCF 94.5, C-H in C 104.7; formed F-C in CF 110.3, C-H in CC=CC(=O)CC 84.8; ΔH 199.2 - 195.1 = 4.1 kcal/mol

OOCC=CCCl + [H][H] -> OO + CC=CCCl; broken O-C in OOCC=CCCl 54.7, H-H in [H][H] 104.1; formed O-H in OO 86.9, C-H in CC=CCCl 87.2; ΔH 158.8 - 174.1 = -15.3 kcal/mol